A distorted molecule: calculated positions (Å) and forces (kcal/mol/Å, ±0.2); atoms in the order of the SMILES, hydrogens last

O=C(O)[C@H]1C[C@H]1c1ccc([N+](=O)[O-])cc1

Energy above the relaxed shape: 143.5 kcal/mol

{"atoms": ["O", "C", "O", "C", "C", "C", "C", "C", "C", "C", "N", "O", "O", "C", "C", "H", "H", "H", "H", "H", "H", "H", "H", "H"],
 "positions": [[-2.699, 0.951, 2.129], [-1.819, 1.388, 1.402], [-0.581, 1.816, 1.663], [-2.353, 1.602, -0.124], [-1.251, 2.262, -1.024], [-1.499, 0.915, -1.007], [-0.223, -0.177, -0.616], [-0.477, -1.219, 0.102], [0.66, -2.112, 0.345], [1.853, -1.722, -0.013], [2.943, -2.78, 0.393], [4.131, -2.385, -0.067], [2.651, -3.691, 0.869], [2.186, -0.525, -0.574], [1.061, 0.318, -0.995], [-0.399, 1.558, 2.739], [-3.282, 1.633, -0.019], [-0.341, 2.697, -0.41], [-1.663, 2.91, -1.685], [-1.908, 0.609, -1.808], [-1.521, -1.663, 0.328], [0.287, -3.06, 0.871], [3.064, -0.273, -0.886], [1.304, 1.301, -1.429]],
 "forces": [[48.8, 5.3, 12.5], [-80.6, 16.2, -57.3], [7.1, -36.4, 110.4], [236.2, 10.8, 110.2], [50.3, 89.8, 98.0], [127.1, -122.2, 56.9], [-46.0, 186.5, -71.8], [-8.3, -143.5, 43.5], [-152.1, -22.1, 42.5], [81.5, -41.7, 26.6], [136.4, 351.4, -215.7], [-62.6, -37.1, 39.3], [-74.5, -292.9, 157.6], [-161.8, 32.1, -19.7], [44.2, -55.9, 44.0], [-17.8, 23.4, -98.1], [-180.6, 11.6, -7.7], [-48.8, -20.8, -31.2], [-16.8, 35.2, -55.4], [-68.6, -61.0, -131.5], [41.9, 30.2, -5.8], [37.6, 29.6, -20.5], [122.2, 27.8, -28.9], [-14.7, -16.4, 2.2]]}